Conformers of Oc1cc(Cc2ccccc2)c(Cl)o1, computed (isolated molecules, atoms numbered as in the SMILES, hydrogens last, machine-learned potential, ±0.1 kcal/mol)

{"conformer": "1", "shape": "H15-O1-C2-C3 -176°; C3-C4-C5-C6 64°; C4-C5-C6-C7 53°", "relative_energy_kcal_per_mol": 0.00}
{"conformer": "2", "shape": "H15-O1-C2-C3 172°; C3-C4-C5-C6 -62°; C4-C5-C6-C7 -67°", "relative_energy_kcal_per_mol": 0.03}
{"conformer": "3", "shape": "H15-O1-C2-C3 0°; C3-C4-C5-C6 61°; C4-C5-C6-C7 -126°", "relative_energy_kcal_per_mol": 0.73}
{"conformer": "4", "shape": "H15-O1-C2-C3 1°; C3-C4-C5-C6 -58°; C4-C5-C6-C7 -60°", "relative_energy_kcal_per_mol": 0.74}